Reaction enthalpies from bond strengths (computed, gas phase, 298.15 K, bond dissociation enthalpies in kcal/mol, ±0.5 kcal/mol)

C=COC(C=C)CC + OO → O + C=COC(C=C)C(C)O
Broken: H-C in C=COC(C=C)CC 99.5, O-O in OO 50.1
Formed: H-O in O 118.6, C-O in C=COC(C=C)C(C)O 96.8
ΔH = 149.6 - 215.4 = -65.8 kcal/mol

C=COC(C=C)CCl + Cl → C=CCl + C=COCCCl
Broken: C-C in C=COC(C=C)CCl 95.6, Cl-H in Cl 103.0
Formed: C-Cl in C=CCl 94.6, C-H in C=COCCCl 95.3
ΔH = 198.6 - 189.9 = 8.7 kcal/mol

C=COC(C=C)CF + Cl → C=COC(C=C)C(F)Cl + [H][H]
Broken: C-H in C=COC(C=C)CF 100.7, Cl-H in Cl 103.0
Formed: C-Cl in C=COC(C=C)C(F)Cl 84.7, H-H in [H][H] 104.1
ΔH = 203.7 - 188.8 = 14.9 kcal/mol